Reaction thermochemistry, calculated (isolated molecules, 298.15 K, ±0.6 kcal/mol):

reaction: reaction enthalpy (kcal/mol); Gibbs energy of reaction (kcal/mol)
CSc1cncc(S)c1 + chlorine (ClCl) → Sc1cncc(SCCl)c1 + hydrogen chloride (Cl): -26.3; -25.6
CSc1cncc(S)c1 + chlorine (ClCl) → CSc1cc(S)cnc1Cl + hydrogen chloride (Cl): -28.8; -28.4
CSc1cncc(S)c1 + hydrogen peroxide (OO) → CS(=O)c1cncc(S)c1 + water (O): -49.8; -48.3
CSc1cncc(S)c1 + nitric acid (O[N+](=O)[O-]) → CSc1cc(S)cnc1[N+](=O)[O-] + water (O): -24.9; -23.7
CSc1cncc(S)c1 + chlorine (ClCl) → CSc1cncc(S)c1Cl + hydrogen chloride (Cl): -27.6; -27.2
CSc1cncc(S)c1 + nitric acid (O[N+](=O)[O-]) → CSc1cnc([N+](=O)[O-])c(S)c1 + water (O): -27.0; -25.0
CC(Cl)CCCO → C=CCCCO + hydrogen chloride (Cl): 18.0; 7.5
CC(Cl)CCCO + chlorine (ClCl) → CC(Cl)C(Cl)CCO + hydrogen chloride (Cl): -30.1; -29.5
CC(Cl)CCCO + methane (C) → CCCC(C)Cl + methanol (CO): 6.0; 3.6
CC(Cl)CCCO + methane (C) → CC(C)Cl + 1-propanol (CCCO): 3.3; 0.9
CC(Cl)CCCO → CC(Cl)CCC=O + hydrogen ([H][H]): 15.9; 7.2
CC(Cl)CCCO + water (O) → CC(O)CCCO + hydrogen chloride (Cl): 4.5; 5.6
CC(Cl)CCCO → CC=CCCO + hydrogen chloride (Cl): 14.9; 3.8
CC(Cl)CCCO + chlorine (ClCl) → CC(Cl)(Cl)CCCO + hydrogen chloride (Cl): -28.1; -27.5
CC(=O)Nc1cccnc1C(F)(F)F + nitric acid (O[N+](=O)[O-]) → CC(=O)Nc1cc([N+](=O)[O-])cnc1C(F)(F)F + water (O): -26.1; -24.7
CC(=O)Nc1cccnc1C(F)(F)F + water (O) → acetic acid (CC(=O)O) + Nc1cccnc1C(F)(F)F: 0.6; -0.8
CC(=O)Nc1cccnc1C(F)(F)F + chlorine (ClCl) → O=C(CCl)Nc1cccnc1C(F)(F)F + hydrogen chloride (Cl): -26.0; -24.7
CC(=O)Nc1cccnc1C(F)(F)F + methane (C) → ethane (CC) + O=CNc1cccnc1C(F)(F)F: 9.2; 9.1
CC(=O)Nc1cccnc1C(F)(F)F + chlorine (ClCl) → CC(=O)Nc1cc(Cl)cnc1C(F)(F)F + hydrogen chloride (Cl): -28.0; -27.5
CC(=O)Nc1cccnc1C(F)(F)F + nitric acid (O[N+](=O)[O-]) → CC(=O)Nc1c([N+](=O)[O-])ccnc1C(F)(F)F + water (O): -21.7; -19.7
CC(=O)Nc1cccnc1C(F)(F)F + chlorine (ClCl) → CC(=O)Nc1ccc(Cl)nc1C(F)(F)F + hydrogen chloride (Cl): -29.5; -29.0
CC(=O)Nc1cccnc1C(F)(F)F + methane (C) → CC(=O)Nc1cccnc1C + fluoroform (FC(F)F): 1.3; -0.6